**Conformers (calculated, gas phase, atoms numbered as in the SMILES, hydrogens last, machine-learned potential, ±0.004 eV)**

**CP(C)[C@@H]1C[C@H]1/C=C/C(C)(C)C**

| conformer | shape | energy above the lowest (eV) |
| --- | --- | --- |
| 1 | C1-P2-C4-C5 -98°; C5-C6-C7-C8 -148°; C7-C8-C9-C10 121° | 0.000 |
| 2 | C1-P2-C4-C5 164°; C5-C6-C7-C8 96°; C7-C8-C9-C10 -121° | 0.050 |
| 3 | C1-P2-C4-C5 160°; C5-C6-C7-C8 -27°; C7-C8-C9-C10 -2° | 0.052 |
| 4 | C1-P2-C4-C5 38°; C5-C6-C7-C8 -146°; C7-C8-C9-C10 121° | 0.088 |

**CP(C)[C@@H]1C[C@@H]1/C=C\C1CC1**

| conformer | shape | energy above the lowest (eV) |
| --- | --- | --- |
| 1 | C1-P2-C4-C5 158°; C5-C6-C7-C8 151°; C7-C8-C9-C10 -146° | 0.000 |
| 2 | C1-P2-C4-C5 159°; C5-C6-C7-C8 161°; C7-C8-C9-C10 118° | 0.048 |
| 3 | C1-P2-C4-C5 159°; C5-C6-C7-C8 152°; C7-C8-C9-C10 150° | 0.067 |
| 4 | C1-P2-C4-C5 165°; C5-C6-C7-C8 53°; C7-C8-C9-C10 -140° | 0.073 |
| 5 | C1-P2-C4-C5 154°; C5-C6-C7-C8 175°; C7-C8-C9-C10 27° | 0.126 |

**CP(C)[C@@H]1C[C@H]1/C=C\C1CC1**

| conformer | shape | energy above the lowest (eV) |
| --- | --- | --- |
| 1 | C1-P2-C4-C5 160°; C5-C6-C7-C8 -155°; C7-C8-C9-C10 145° | 0.000 |
| 2 | C1-P2-C4-C5 163°; C5-C6-C7-C8 -150°; C7-C8-C9-C10 -56° | 0.054 |
| 3 | C1-P2-C4-C5 169°; C5-C6-C7-C8 125°; C7-C8-C9-C10 148° | 0.056 |
| 4 | C1-P2-C4-C5 -94°; C5-C6-C7-C8 -143°; C7-C8-C9-C10 120° | 0.064 |
| 5 | C1-P2-C4-C5 -93°; C5-C6-C7-C8 -50°; C7-C8-C9-C10 -151° | 0.067 |

**CP(C)[C@@H]1C[C@@H]1/C=C/C=O**

| conformer | shape | energy above the lowest (eV) |
| --- | --- | --- |
| 1 | C1-P2-C4-C5 160°; C5-C6-C7-C8 149°; C7-C8-C9-O10 -180° | 0.000 |
| 2 | C1-P2-C4-C5 -99°; C5-C6-C7-C8 4°; C7-C8-C9-O10 -180° | 0.104 |
| 3 | C1-P2-C4-C5 -101°; C5-C6-C7-C8 149°; C7-C8-C9-O10 1° | 0.105 |
| 4 | C1-P2-C4-C5 -103°; C5-C6-C7-C8 -4°; C7-C8-C9-O10 1° | 0.179 |